## Computed electron affinities of radicals (gas phase, 298.15 K, machine-learned potential, ±0.6 kcal/mol)

radical: anion, electron affinity (kcal/mol)
[O]C(NC1CCCN1)c1nnc2ccccc2n1: [O-]C(NC1CCCN1)c1nnc2ccccc2n1, 66.8
OC([N]C1CCCN1)c1nnc2ccccc2n1: OC([N-]C1CCCN1)c1nnc2ccccc2n1, 45.0
[O]C(Nc1nn[nH]n1)C(F)F: [O-]C(Nc1nn[nH]n1)C(F)F, 72.7
OC([N]c1nn[nH]n1)C(F)F: OC([N-]c1nn[nH]n1)C(F)F, 65.2
OC(NC1=N[N]N=N1)C(F)F: OC(Nc1nn[n-]n1)C(F)F, 88.6
[O]C(O)(NC1CCCC(C(F)(F)F)C1)c1ccnnc1: [O-]C(O)(NC1CCCC(C(F)(F)F)C1)c1ccnnc1, 80.5
OC(O)([N]C1CCCC(C(F)(F)F)C1)c1ccnnc1: OC(O)([N-]C1CCCC(C(F)(F)F)C1)c1ccnnc1, 59.6
[O]C(O)OC1CCCCS1: [O-]C(O)OC1CCCCS1, 73.8
[O]C(ONc1c[nH]cn1)c1ncccn1: [O-]C(ONc1c[nH]cn1)c1ncccn1, 64.6
OC(O[N]c1c[nH]cn1)c1ncccn1: OC(O[N-]c1c[nH]cn1)c1ncccn1, 26.5
OC(ONC1=C[N]C=N1)c1ncccn1: OC(ONc1c[n-]cn1)c1ncccn1, 55.2
OC([S])Cc1cnoc1: OC([S-])Cc1cnoc1, 64.8
[O]C(c1cc(CSc2ncccn2)ccn1)c1ncns1: [O-]C(c1cc(CSc2ncccn2)ccn1)c1ncns1, 67.5
[O]C(c1ccccc1)C1CCCNC1: [O-]C(c1ccccc1)C1CCCNC1, 55.2
[O]C(c1ccccc1)C1CNCOC1: [O-]C(c1ccccc1)C1CNCOC1, 59.1
OC(c1ccccc1)C1C[N]COC1: OC(c1ccccc1)C1C[N-]COC1, 33.7
[O]C(c1ccccc1)c1[nH]ncc1OC(F)(F)F: [O-]C(c1ccccc1)c1[nH]ncc1OC(F)(F)F, 74.2
OC(C1=C(OC(F)(F)F)C=N[N]1)c1ccccc1: OC(c1ccccc1)c1[n-]ncc1OC(F)(F)F, 81.1